Conformers of OC[C@@H]1[C@@H](Cl)CN[C@H]1/C(Br)=N/[C@H]1COc2ncnnc2C1, calculated (gas phase, atoms numbered as in the SMILES, hydrogens last, from a machine-learned potential, ±0.4 kJ/mol):

conformer: shape | ΔE (kJ/mol)
- 1: H22-O1-C2-C3 42°; O1-C2-C3-C4 49°; N7-C8-C9-Br10 -179°; C9-N11-C12-C13 153°; hydrogen bond O1-H···N7 2.03 Å | 0.0
- 2: H22-O1-C2-C3 -177°; O1-C2-C3-C4 -63°; N7-C8-C9-Br10 -173°; C9-N11-C12-C13 154°; hydrogen bond N7-H···N11 2.19 Å | 4.0
- 3: H22-O1-C2-C3 77°; O1-C2-C3-C4 -179°; N7-C8-C9-Br10 -126°; C9-N11-C12-C13 162°; hydrogen bond O1-H···N19 2.05 Å | 4.2
- 4: H22-O1-C2-C3 177°; O1-C2-C3-C4 60°; N7-C8-C9-Br10 -62°; C9-N11-C12-C13 150° | 6.6
- 5: H22-O1-C2-C3 -180°; O1-C2-C3-C4 61°; N7-C8-C9-Br10 -177°; C9-N11-C12-C13 150° | 6.9